**Conformers (calculated, isolated molecules, atoms numbered as in the SMILES, hydrogens last, machine-learned potential, ±0.4 kJ/mol)**

O=C(N[C@H]1[C@H]2OCC[C@H]2N[C@H]1CO)[C@H]1CCCS1

conformer,shape,ΔE (kJ/mol)
1,O1-C2-N3-C4 8°; C2-N3-C4-C5 157°; N10-C11-C12-O13 -171°; C11-C12-O13-H31 -73°; O1-C2-C14-C15 77°; hydrogen bond N3-H···O6 2.08 Å; hydrogen bond O13-H···O1 1.85 Å,0.0
2,O1-C2-N3-C4 2°; C2-N3-C4-C5 167°; N10-C11-C12-O13 -48°; C11-C12-O13-H31 -66°; O1-C2-C14-C15 61°,21.0
3,O1-C2-N3-C4 8°; C2-N3-C4-C5 160°; N10-C11-C12-O13 -59°; C11-C12-O13-H31 39°; O1-C2-C14-C15 80°,21.7
4,O1-C2-N3-C4 -7°; C2-N3-C4-C5 155°; N10-C11-C12-O13 -158°; C11-C12-O13-H31 -94°; O1-C2-C14-C15 6°,22.1
5,O1-C2-N3-C4 -10°; C2-N3-C4-C5 126°; N10-C11-C12-O13 67°; C11-C12-O13-H31 -6°; O1-C2-C14-C15 -14°; hydrogen bond N3-H···O13 2.26 Å; hydrogen bond O13-H···O6 1.84 Å,22.6

O=C(N[C@H]1[C@H]2OCC[C@@H]2N[C@H]1CO)[C@@H]1CCCS1

conformer,shape,ΔE (kJ/mol)
1,O1-C2-N3-C4 13°; C2-N3-C4-C5 159°; N10-C11-C12-O13 -166°; C11-C12-O13-H31 -72°; O1-C2-C14-C15 -67°; hydrogen bond O13-H···O1 1.85 Å,0.0
2,O1-C2-N3-C4 11°; C2-N3-C4-C5 162°; N10-C11-C12-O13 -166°; C11-C12-O13-H31 -73°; O1-C2-C14-C15 -76°; hydrogen bond O13-H···O1 1.84 Å,3.7
3,O1-C2-N3-C4 12°; C2-N3-C4-C5 158°; N10-C11-C12-O13 -166°; C11-C12-O13-H31 -72°; O1-C2-C14-C15 -77°; hydrogen bond O13-H···O1 1.84 Å,9.3
4,O1-C2-N3-C4 16°; C2-N3-C4-C5 148°; N10-C11-C12-O13 48°; C11-C12-O13-H31 65°; O1-C2-C14-C15 -69°,10.8
5,O1-C2-N3-C4 9°; C2-N3-C4-C5 160°; N10-C11-C12-O13 -58°; C11-C12-O13-H31 51°; O1-C2-C14-C15 -78°; hydrogen bond O13-H···N10 2.28 Å,15.2

O=C(N[C@H]1[C@H]2OCC[C@@H]2N[C@@H]1CO)[C@H]1CCCS1

conformer,shape,ΔE (kJ/mol)
1,O1-C2-N3-C4 0°; C2-N3-C4-C5 -173°; N10-C11-C12-O13 -55°; C11-C12-O13-H31 50°; O1-C2-C14-C15 -15°; hydrogen bond O13-H···N10 2.29 Å,0.0
2,O1-C2-N3-C4 -10°; C2-N3-C4-C5 -81°; N10-C11-C12-O13 -55°; C11-C12-O13-H31 52°; O1-C2-C14-C15 64°; hydrogen bond O13-H···N10 2.30 Å,5.7
3,O1-C2-N3-C4 -1°; C2-N3-C4-C5 -174°; N10-C11-C12-O13 172°; C11-C12-O13-H31 4°; O1-C2-C14-C15 -15°; hydrogen bond O13-H···O1 1.85 Å,6.1
4,O1-C2-N3-C4 0°; C2-N3-C4-C5 -174°; N10-C11-C12-O13 51°; C11-C12-O13-H31 -57°; O1-C2-C14-C15 -19°,9.9
5,O1-C2-N3-C4 5°; C2-N3-C4-C5 -179°; N10-C11-C12-O13 59°; C11-C12-O13-H31 -36°; O1-C2-C14-C15 68°,13.5

O=C(N[C@H]1[C@H](F)[C@H](O)[C@H]2CCCS[C@@H]21)[C@@H]1COC[C@@H]1[N+](=O)[O-]

conformer,shape,ΔE (kJ/mol)
1,O1-C2-N3-C4 3°; C2-N3-C4-C5 -57°; C5-C7-O8-H27 -40°; O1-C2-C15-C16 -126°; C18-C19-N20-O21 178°; C7 on C9 equatorial; C4 on C14 equatorial; hydrogen bond N3-H···O17 2.23 Å,0.0
2,O1-C2-N3-C4 -3°; C2-N3-C4-C5 -54°; C5-C7-O8-H27 -40°; O1-C2-C15-C16 160°; C18-C19-N20-O21 -96°; C7 on C9 equatorial; C4 on C14 equatorial,1.5
3,O1-C2-N3-C4 13°; C2-N3-C4-C5 -57°; C5-C7-O8-H27 -43°; O1-C2-C15-C16 34°; C18-C19-N20-O21 155°; C7 on C9 equatorial; C4 on C14 equatorial,1.5
4,O1-C2-N3-C4 5°; C2-N3-C4-C5 63°; C5-C7-O8-H27 -40°; O1-C2-C15-C16 -11°; C18-C19-N20-O21 -55°; C7 on C9 equatorial; C4 on C14 equatorial,6.6
5,O1-C2-N3-C4 7°; C2-N3-C4-C5 -55°; C5-C7-O8-H27 155°; O1-C2-C15-C16 28°; C18-C19-N20-O21 -13°; C7 on C9 equatorial; C4 on C14 equatorial,17.1

O=C(N[C@H]1[C@H](F)[C@@H](O)[C@H]2CCCS[C@H]21)[C@H]1COC[C@@H]1[N+](=O)[O-]

conformer,shape,ΔE (kJ/mol)
1,O1-C2-N3-C4 -9°; C2-N3-C4-C5 171°; C5-C7-O8-H27 64°; O1-C2-C15-C16 -20°; C18-C19-N20-O21 -151°; C7 on C9 axial; C4 on C14 equatorial; hydrogen bond N3-H···O21 2.20 Å,0.0
2,O1-C2-N3-C4 -8°; C2-N3-C4-C5 170°; C5-C7-O8-H27 63°; O1-C2-C15-C16 134°; C18-C19-N20-O21 -75°; C7 on C9 axial; C4 on C14 equatorial; hydrogen bond N3-H···O17 2.08 Å,7.3
3,O1-C2-N3-C4 -11°; C2-N3-C4-C5 173°; C5-C7-O8-H27 -73°; O1-C2-C15-C16 -8°; C18-C19-N20-O21 -153°; C7 on C9 axial; C4 on C14 equatorial; hydrogen bond N3-H···O21 2.11 Å,9.8
4,O1-C2-N3-C4 4°; C2-N3-C4-C5 -40°; C5-C7-O8-H27 26°; O1-C2-C15-C16 153°; C18-C19-N20-O21 -86°; C7 on C9 axial; C4 on C14 equatorial; hydrogen bond N3-H···O17 2.04 Å; hydrogen bond O8-H···O1 1.86 Å,12.1
5,O1-C2-N3-C4 -8°; C2-N3-C4-C5 170°; C5-C7-O8-H27 -73°; O1-C2-C15-C16 136°; C18-C19-N20-O21 106°; C7 on C9 axial; C4 on C14 equatorial; hydrogen bond N3-H···O17 2.09 Å,14.0

O=C(N[C@H]1[C@H](F)CCCN1CNc1cnc[nH]1)c1c[nH]nn1

conformer,shape,ΔE (kJ/mol)
1,O1-C2-N3-C4 8°; C2-N3-C4-C5 114°; C9-N10-C11-N12 -60°; N10-C11-N12-C13 -146°; C11-N12-C13-C14 -95°; N3 on C4 equatorial; F6 on C5 equatorial; C11 on N10 equatorial; hydrogen bond N17-H···O1 1.89 Å,0.0
2,O1-C2-N3-C4 -11°; C2-N3-C4-C5 57°; C9-N10-C11-N12 72°; N10-C11-N12-C13 -81°; C11-N12-C13-C14 -47°; N3 on C4 axial; F6 on C5 axial; C11 on N10 equatorial; hydrogen bond N17-H···N22 2.10 Å,5.7
3,O1-C2-N3-C4 6°; C2-N3-C4-C5 135°; C9-N10-C11-N12 -65°; N10-C11-N12-C13 163°; C11-N12-C13-C14 -4°; N3 on C4 equatorial; F6 on C5 equatorial; C11 on N10 equatorial; hydrogen bond N12-H···O1 2.00 Å,8.5
4,O1-C2-N3-C4 19°; C2-N3-C4-C5 -67°; C9-N10-C11-N12 170°; N10-C11-N12-C13 -71°; C11-N12-C13-C14 -153°; N3 on C4 equatorial; F6 on C5 equatorial; C11 on N10 equatorial; hydrogen bond N3-H···N22 2.24 Å; hydrogen bond N17-H···N10 2.28 Å,20.3
5,O1-C2-N3-C4 3°; C2-N3-C4-C5 -61°; C9-N10-C11-N12 -72°; N10-C11-N12-C13 -75°; C11-N12-C13-C14 -130°; N3 on C4 axial; F6 on C5 axial; C11 on N10 equatorial; hydrogen bond N3-H···N22 2.24 Å; hydrogen bond N17-H···N10 2.30 Å,24.4